# Conformers of C1CC[C@@H]2CC[C@@H]3C[C@H]3CC[C@H]2C1, calculated (gas phase, atoms numbered as in the SMILES, hydrogens last, ±0.4 kJ/mol)

conformer: shape | energy above the lowest (kJ/mol)
- 1: C5 on C4 equatorial; C11 on C12 equatorial | 0.0
- 2: differs in other angles | 10.9